## Bonds broken and formed (computed, gas phase, 298.15 K, bond dissociation enthalpies in kcal/mol, ±0.6 kcal/mol)

CC1CCC(C=O)CC1 + water (O) → formic acid (O=CO) + methylcyclohexane (CC1CCCCC1); broken C-C in CC1CCC(C=O)CC1 82.9, O-H in water (O) 118.6; formed C-O in formic acid (O=CO) 109.2, C-H in methylcyclohexane (CC1CCCCC1) 99.0; ΔH 201.5 - 208.2 = -6.7 kcal/mol

NCC1CCC(c2ccccc2)C1=O + ammonia (N) → hydrazine (NN) + CC1CCC(c2ccccc2)C1=O; broken N-C in NCC1CCC(c2ccccc2)C1=O 86.9, N-H in ammonia (N) 107.2; formed N-N in hydrazine (NN) 65.4, C-H in CC1CCC(c2ccccc2)C1=O 101.7; ΔH 194.1 - 167.1 = 27.0 kcal/mol

COC(=O)C1CCC(OC)CC1 + chloromethane (CCl) → methane (C) + COC(=O)C1CCC(OC)CC1Cl; broken H-C in COC(=O)C1CCC(OC)CC1 99.7, C-Cl in chloromethane (CCl) 83.6; formed H-C in methane (C) 104.7, C-Cl in COC(=O)C1CCC(OC)CC1Cl 85.6; ΔH 183.3 - 190.3 = -7.0 kcal/mol